Computed isomers of C3H6N2O5 (gas phase, 298.15 K, ±0.5 kcal/mol):

isomer                          relative enthalpy (kcal/mol)
O=C(NC[N+](=O)[O-])OCO          0.0
O=C(NCO)OC[N+](=O)[O-]          4.5
N[C@@H](C(=O)OCO)[N+](=O)[O-]   11.1
O=[N+]([O-])CC(O)C[N+](=O)[O-]  77.1
NCCC(=O)OO[N+](=O)[O-]          91.9